**Computed geometry and vibrations (isolated molecules, Å, at the energy minimum)**

CC(=O)[C@]1(N(C)Cc2cc3cnccc3cn2)CC[C@H](P(C)C)C1, C19H26N3OP

50
CC(=O)[C@]1(N(C)Cc2cc3cnccc3cn2)CC[C@H](P(C)C)C1 C19H26N3OP
C -2.030 2.187 -2.126
C -1.255 2.899 -1.044
O -1.004 4.081 -1.119
C -0.736 2.035 0.113
N -1.855 1.179 0.554
C -2.919 1.988 1.140
C -1.480 0.100 1.462
C -1.090 -1.187 0.777
C -1.655 -1.585 -0.410
C -1.251 -2.806 -0.985
C -1.745 -3.302 -2.222
N -1.359 -4.433 -2.761
C -0.431 -5.172 -2.090
C 0.119 -4.800 -0.893
C -0.292 -3.582 -0.307
C 0.205 -3.081 0.920
N -0.168 -1.935 1.444
C -0.096 2.891 1.231
C 1.419 2.734 1.070
C 1.575 1.301 0.556
P 3.228 0.931 -0.167
C 4.226 0.912 1.375
C 3.042 -0.884 -0.400
C 0.455 1.224 -0.482
H -1.547 1.248 -2.393
H -2.109 2.837 -2.992
H -3.025 1.938 -1.759
H -3.800 1.365 1.289
H -2.645 2.434 2.104
H -3.188 2.800 0.466
H -2.350 -0.118 2.085
H -0.676 0.370 2.154
H -2.373 -0.943 -0.903
H -2.483 -2.724 -2.767
H -0.142 -6.097 -2.569
H 0.853 -5.425 -0.403
H 0.943 -3.654 1.470
H -0.419 3.927 1.171
H -0.398 2.494 2.201
H 1.959 2.920 1.998
H 1.790 3.432 0.316
H 1.378 0.592 1.369
H 3.759 0.303 2.152
H 4.354 1.928 1.747
H 5.216 0.509 1.158
H 2.684 -1.372 0.509
H 2.340 -1.086 -1.209
H 4.005 -1.311 -0.681
H 0.803 1.727 -1.391
H 0.169 0.214 -0.762

Vibrational wavenumbers, cm⁻¹: 15, 32, 35, 47, 56, 74, 97, 106, 113, 131, 138, 164, 183, 195, 203, 213, 219, 240, 251, 261, 266, 295, 310, 327, 332, 364, 381, 403, 408, 469, 476, 483, 492, 509, 516, 552, 578, 580, 635, 668, 686, 688, 703, 728, 752, 795, 802, 812, 820, 824, 834, 861, 877, 896, 916, 920, 934, 946, 954, 956, 963, 965, 972, 988, 990, 992, 1014, 1026, 1047, 1052, 1084, 1105, 1123, 1144, 1157, 1167, 1185, 1191, 1210, 1226, 1242, 1252, 1273, 1280, 1289, 1293, 1310, 1313, 1323, 1328, 1340, 1345, 1353, 1367, 1378, 1392, 1397, 1400, 1443, 1462, 1466, 1468, 1468, 1474, 1476, 1478, 1481, 1482, 1489, 1494, 1500, 1507, 1522, 1523, 1614, 1616, 1672, 1768, 2983, 3002, 3014, 3019, 3020, 3022, 3037, 3052, 3054, 3059, 3076, 3099, 3108, 3110, 3118, 3119, 3125, 3126, 3127, 3141, 3150, 3151, 3161, 3185, 3189, 3202
Zero-point energy: 264.3 kcal/mol
Entropy at 298.15 K (vibrations below 60 cm^-1 counted as 60): 678.8 J/(mol K)
Rotational constants (GHz): 0.295, 0.169, 0.132

CC[C@H]1C[C@H](C(=O)OC)CO1, C8H14O3

25
CC[C@H]1C[C@H](C(=O)OC)CO1 C8H14O3
C 1.989 -0.280 -3.262
C 2.159 -0.512 -1.768
C 0.887 -0.277 -0.992
C 0.996 -0.470 0.519
C -0.062 0.486 1.084
C -1.243 -0.220 1.693
O -1.534 -1.378 1.536
O -1.988 0.637 2.412
C -3.172 0.064 2.979
C -0.518 1.286 -0.166
O 0.488 1.086 -1.134
H 1.691 0.748 -3.456
H 2.917 -0.476 -3.797
H 1.220 -0.936 -3.671
H 2.930 0.150 -1.366
H 2.483 -1.537 -1.578
H 0.084 -0.917 -1.384
H 0.810 -1.498 0.819
H 1.989 -0.172 0.852
H 0.351 1.163 1.827
H -3.827 -0.303 2.194
H -2.913 -0.760 3.639
H -3.647 0.865 3.533
H -0.613 2.352 0.019
H -1.476 0.899 -0.532

Vibrational wavenumbers, cm⁻¹: 20, 27, 110, 115, 156, 165, 184, 220, 255, 278, 305, 367, 446, 481, 591, 650, 721, 767, 776, 859, 872, 940, 954, 983, 991, 1040, 1064, 1088, 1112, 1119, 1156, 1169, 1186, 1212, 1225, 1239, 1250, 1292, 1305, 1313, 1349, 1365, 1382, 1409, 1418, 1434, 1480, 1482, 1489, 1497, 1506, 1509, 1516, 1519, 1794, 2971, 2995, 3036, 3042, 3066, 3069, 3079, 3106, 3115, 3132, 3134, 3136, 3148, 3180
Zero-point energy: 136.3 kcal/mol
Entropy at 298.15 K (vibrations below 60 cm^-1 counted as 60): 446.4 J/(mol K)
Rotational constants (GHz): 3.217, 0.511, 0.482